Conformers (computed, gas phase, atoms numbered as in the SMILES, hydrogens last, ±0.1 kcal/mol)

**NC(=O)C[C@H](O)CF**

conformer: shape | energy above the lowest (kcal/mol)
1: H9-N1-C2-O3 -180°; N1-C2-C4-C5 -152°; C2-C4-C5-O6 -64°; C4-C5-O6-H14 54°; C4-C5-C7-F8 -61°; hydrogen bond O6-H···O3 1.96 Å | 0.00
2: H9-N1-C2-O3 175°; N1-C2-C4-C5 138°; C2-C4-C5-O6 62°; C4-C5-O6-H14 -44°; C4-C5-C7-F8 -56°; hydrogen bond O6-H···O3 1.92 Å | 0.02
3: H9-N1-C2-O3 6°; N1-C2-C4-C5 -163°; C2-C4-C5-O6 -62°; C4-C5-O6-H14 57°; C4-C5-C7-F8 50°; hydrogen bond O6-H···O3 1.98 Å | 0.92
4: H9-N1-C2-O3 -1°; N1-C2-C4-C5 40°; C2-C4-C5-O6 -71°; C4-C5-O6-H14 -174°; C4-C5-C7-F8 177°; hydrogen bond N1-H···O6 2.05 Å | 1.07
5: H9-N1-C2-O3 -8°; N1-C2-C4-C5 -63°; C2-C4-C5-O6 69°; C4-C5-O6-H14 -173°; C4-C5-C7-F8 178°; hydrogen bond N1-H···O6 2.14 Å | 1.08

16
NC(=O)C[C@H](O)CF conformer 1, 0.00 kcal/mol
N 1.17 -2.04 -1.34
C 0.27 -1.05 -1.18
O -0.70 -0.94 -1.92
C 0.55 -0.07 -0.07
C -0.74 0.53 0.47
O -1.40 1.31 -0.51
C -0.47 1.48 1.62
F 0.13 0.79 2.66
H 1.97 -2.13 -0.73
H 1.05 -2.69 -2.10
H 1.10 -0.55 0.74
H 1.17 0.73 -0.47
H -1.39 -0.27 0.83
H -1.50 0.72 -1.27
H -1.40 1.91 1.98
H 0.20 2.28 1.30

16
NC(=O)C[C@H](O)CF conformer 2, 0.02 kcal/mol
N -1.65 -0.46 -1.65
C -0.38 -0.46 -1.20
O 0.35 -1.44 -1.32
C 0.11 0.82 -0.56
C 0.94 0.53 0.69
O 2.10 -0.22 0.41
C 0.13 -0.20 1.75
F -1.00 0.54 2.06
H -2.26 0.32 -1.49
H -2.01 -1.29 -2.08
H 0.75 1.32 -1.28
H -0.72 1.48 -0.31
H 1.27 1.48 1.11
H 1.82 -0.92 -0.20
H -0.19 -1.18 1.39
H 0.72 -0.32 2.66

16
NC(=O)C[C@H](O)CF conformer 3, 0.92 kcal/mol
N -0.65 -1.54 2.15
C 0.19 -0.92 1.30
O 1.40 -1.08 1.36
C -0.46 -0.01 0.27
C 0.49 0.30 -0.88
O 1.63 1.00 -0.43
C -0.19 1.14 -1.93
F -0.81 2.24 -1.36
H -0.26 -2.07 2.91
H -1.63 -1.34 2.15
H -0.74 0.92 0.76
H -1.38 -0.48 -0.10
H 0.78 -0.64 -1.36
H 2.02 0.43 0.24
H -0.95 0.56 -2.45
H 0.55 1.50 -2.64

16
NC(=O)C[C@H](O)CF conformer 4, 1.07 kcal/mol
N 0.26 2.31 0.05
C 1.18 1.44 -0.42
O 2.15 1.79 -1.07
C 0.95 -0.02 -0.05
C -0.49 -0.49 -0.12
O -1.20 0.09 0.97
C -0.55 -1.99 -0.01
F -1.89 -2.37 0.01
H 0.39 3.29 -0.14
H -0.51 1.99 0.61
H 1.33 -0.18 0.96
H 1.57 -0.60 -0.74
H -0.94 -0.18 -1.07
H -2.08 -0.29 0.97
H -0.10 -2.33 0.92
H -0.08 -2.47 -0.86

**NC(=O)C[C@H](O)CN[N+](=O)[O-]**

1: H12-N1-C2-O3 5°; N1-C2-C4-C5 -160°; C2-C4-C5-O6 -63°; C4-C5-O6-H17 55°; C4-C5-C7-N8 64°; hydrogen bond O6-H···O3 1.94 Å | 0.00
2: H12-N1-C2-O3 5°; N1-C2-C4-C5 -163°; C2-C4-C5-O6 -60°; C4-C5-O6-H17 56°; C4-C5-C7-N8 65°; hydrogen bond O6-H···O3 1.92 Å | 0.77
3: H12-N1-C2-O3 179°; N1-C2-C4-C5 -160°; C2-C4-C5-O6 -62°; C4-C5-O6-H17 58°; C4-C5-C7-N8 178°; hydrogen bond O6-H···O3 1.95 Å | 0.79
4: H12-N1-C2-O3 -5°; N1-C2-C4-C5 152°; C2-C4-C5-O6 61°; C4-C5-O6-H17 -48°; C4-C5-C7-N8 -178°; hydrogen bond O6-H···O3 1.93 Å | 1.21
5: H12-N1-C2-O3 -2°; N1-C2-C4-C5 144°; C2-C4-C5-O6 60°; C4-C5-O6-H17 -45°; C4-C5-C7-N8 179°; hydrogen bond O6-H···O3 1.90 Å | 1.51